Isomers (calculated, gas phase, 298.15 K):

C10H17BN6O3 (±0.3 kcal/mol):

isomer                                          relative enthalpy (kcal/mol)
C=C(NC(=O)N1C[C@@H](CB(O)O)[C@H](N)C1)n1cnnc1   2.3
C=C(NC(=O)N1C[C@@H](CB(O)O)[C@@H](N)C1)n1cnnc1  0.0

C13H27ClN3O3P (±0.3 kcal/mol):

isomer                                                      relative enthalpy (kcal/mol)
CCOC[P@@](C)CC(=O)C[C@@](C)(NN)[C@H]1N[C@@H](Cl)O[C@H]1C    8.4
CCOC[P@@](C)CC(=O)C[C@@](C)(NN)[C@@H]1N[C@@H](Cl)O[C@@H]1C  4.9
CCOC[P@@](C)CC(=O)C[C@@](C)(NN)[C@H]1N[C@@H](Cl)O[C@@H]1C   3.2
CCOC[P@@](C)CC(=O)C[C@@](C)(NN)[C@H]1N[C@H](Cl)O[C@@H]1C    0.0

C6H9NO3 (±0.2 kcal/mol):

isomer               relative enthalpy (kcal/mol)
C=CC/C(=N/O)C(=O)OC  2.7
C=CC/C(=N\O)C(=O)OC  0.0

C4H3F6NO2 (±0.2 kcal/mol):

isomer                      relative enthalpy (kcal/mol)
O/N=C(/COC(F)(F)F)C(F)(F)F  1.1
O/N=C(\COC(F)(F)F)C(F)(F)F  0.0

C15H21NO3S (±0.9 kcal/mol):

isomer                                               relative enthalpy (kcal/mol)
CS(=O)(=O)[C@@H]1[C@H]2CCC[C@@H]2CC[C@@H]1Oc1cccnc1  21.1
CC(=O)[C@@H]1CCCC[C@@H](S(=O)(=O)Nc2ccccc2)C1        12.7
C[C@@H](C(=O)O[C@@H]1CCC[C@@H]2CSCC[C@H]21)c1cnco1   1.5
CCc1c(S(C)(=O)=O)cc(C(N)=O)c2c1CCCCC2                0.0

C16H20N4O4 (±1 kcal/mol):

isomer                                          relative enthalpy (kcal/mol)
CCOc1ccc(NC(=O)c2oncc2/C=N/O)c(C(C)(C)C)n1      35.1
NN[C@@H]1CO[C@H](C(=O)Nc2ccc3c(OCCO)cccc3n2)C1  0.0

C15H27F (±0.3 kcal/mol):

isomer                                   relative enthalpy (kcal/mol)
CC[C@@H]1CCC[C@]2(F)CCC[C@@]12C(C)(C)C   5.9
CC[C@@H]1CCC[C@@]2(F)CCC[C@]12C(C)(C)C   5.5
CC[C@@H]1CCC[C@]2(F)CCC[C@]12C(C)(C)C    0.6
CC[C@@H]1CCC[C@@]2(F)CCC[C@@]12C(C)(C)C  0.0

C12H20N4O3S2 (±0.9 kcal/mol):

isomer                                                    relative enthalpy (kcal/mol)
CC(C)[C@@H]1S[C@H](NS(=O)(=O)c2cnno2)[C@@H]2CCCN[C@H]21   40.8
O=S(=O)(Nc1cnsc1)[C@@]12NCCC[C@@H]1CNCCCO2                19.1
CS(=O)(=O)[C@@H]1CCN[C@@H](S)[C@H]1O[C@H]1CCCc2n[nH]nc21  15.9
Nc1nc(S(=O)(=O)N[C@@H]2CC[C@H]3CCCN[C@@H]3CO2)cs1         0.0